Calculated conformers (gas phase, atoms numbered as in the SMILES, hydrogens last, from a machine-learned potential, ±0.1 kcal/mol):

**CC(=O)N[C@@H](O)C[C@H]1CNc2ncccc21**

conformer: shape, relative energy (kcal/mol)
1: C1-C2-N4-C5 -179°; C2-N4-C5-O6 58°; N4-C5-O6-H22 -60°; N4-C5-C7-C8 -179°; C5-C7-C8-C9 -176°; hydrogen bond O6-H···O3 2.11 Å, 0.00
2: C1-C2-N4-C5 -177°; C2-N4-C5-O6 58°; N4-C5-O6-H22 -62°; N4-C5-C7-C8 174°; C5-C7-C8-C9 72°; hydrogen bond O6-H···O3 2.13 Å, 0.89
3: C1-C2-N4-C5 -177°; C2-N4-C5-O6 60°; N4-C5-O6-H22 -63°; N4-C5-C7-C8 178°; C5-C7-C8-C9 165°; hydrogen bond O6-H···O3 2.18 Å, 1.84
4: C1-C2-N4-C5 -178°; C2-N4-C5-O6 125°; N4-C5-O6-H22 -67°; N4-C5-C7-C8 61°; C5-C7-C8-C9 61°, 2.68
5: C1-C2-N4-C5 176°; C2-N4-C5-O6 -50°; N4-C5-O6-H22 56°; N4-C5-C7-C8 175°; C5-C7-C8-C9 73°; hydrogen bond O6-H···O3 2.01 Å, 2.78

**COc1ccc([C@@H](C)C(=O)O)cc1**

1: C1-O2-C3-C4 -179°; C5-C6-C7-C8 -61°; C6-C7-C9-O10 -92°; C7-C9-O11-H23 -177°, 0.00
2: C1-O2-C3-C4 -180°; C5-C6-C7-C8 117°; C6-C7-C9-O10 -93°; C7-C9-O11-H23 -176°, 0.02
3: C1-O2-C3-C4 -179°; C5-C6-C7-C8 -56°; C6-C7-C9-O10 100°; C7-C9-O11-H23 178°, 1.01
4: C1-O2-C3-C4 -180°; C5-C6-C7-C8 136°; C6-C7-C9-O10 99°; C7-C9-O11-H23 177°, 1.20

**CC(=O)C/C=C\c1cccc(CN)c1**

1: C1-C2-C4-C5 58°; C2-C4-C5-C6 99°; C5-C6-C7-C8 146°; C10-C11-C12-N13 157°; C11-C12-N13-H27 -55°, 0.00
2: C1-C2-C4-C5 -74°; C2-C4-C5-C6 121°; C5-C6-C7-C8 137°; C10-C11-C12-N13 -139°; C11-C12-N13-H27 67°, 0.89
3: C1-C2-C4-C5 171°; C2-C4-C5-C6 -147°; C5-C6-C7-C8 145°; C10-C11-C12-N13 -134°; C11-C12-N13-H27 66°, 1.03
4: C1-C2-C4-C5 166°; C2-C4-C5-C6 103°; C5-C6-C7-C8 136°; C10-C11-C12-N13 47°; C11-C12-N13-H27 64°, 1.48

**CC(=O)Nc1cccc2ncnnc12**

1: C1-C2-N4-C5 -178°; C2-N4-C5-C6 -1°, 0.00
2: C1-C2-N4-C5 0°; C2-N4-C5-C6 0°, 5.69

**CC(=O)[C@@H]1SC[C@@H](P(C)C)C[C@@H]1S(=O)(=O)c1cc(/C=N\O)sn1**

1: C1-C2-C4-S5 -97°; C6-C7-P8-C9 -157°; C11-C12-S13-O14 45°; C12-S13-C16-C17 142°; C17-C18-C19-N20 -180°; C2 on C4 axial; P8 on C7 axial; S13 on C12 equatorial, 0.00
2: C1-C2-C4-S5 -101°; C6-C7-P8-C9 -53°; C11-C12-S13-O14 -91°; C12-S13-C16-C17 -112°; C17-C18-C19-N20 0°; C2 on C4 axial; P8 on C7 axial; S13 on C12 equatorial, 0.74
3: C1-C2-C4-S5 -99°; C6-C7-P8-C9 -59°; C11-C12-S13-O14 -44°; C12-S13-C16-C17 -130°; C17-C18-C19-N20 -1°; C2 on C4 axial; P8 on C7 axial; S13 on C12 equatorial, 0.88
4: C1-C2-C4-S5 -92°; C6-C7-P8-C9 -58°; C11-C12-S13-O14 -25°; C12-S13-C16-C17 146°; C17-C18-C19-N20 2°; C2 on C4 axial; P8 on C7 axial; S13 on C12 equatorial, 1.47
5: C1-C2-C4-S5 11°; C6-C7-P8-C9 -171°; C11-C12-S13-O14 -98°; C12-S13-C16-C17 123°; C17-C18-C19-N20 -2°; C2 on C4 equatorial; P8 on C7 equatorial; S13 on C12 axial, 3.89

**CC(=O)[C@@H]1SC[C@@H](P(C)C)C[C@H]1S(=O)(=O)c1cc(/C=N/O)sn1**

1: C1-C2-C4-S5 -77°; C6-C7-P8-C9 -59°; C11-C12-S13-O14 -60°; C12-S13-C16-C17 95°; C17-C18-C19-N20 -180°, 0.00
2: C1-C2-C4-S5 -77°; C6-C7-P8-C9 -59°; C11-C12-S13-O14 -60°; C12-S13-C16-C17 98°; C17-C18-C19-N20 178°, 0.00
3: C1-C2-C4-S5 63°; C6-C7-P8-C9 51°; C11-C12-S13-O14 -174°; C12-S13-C16-C17 106°; C17-C18-C19-N20 179°; C2 on C4 equatorial; P8 on C7 equatorial; S13 on C12 equatorial, 0.14
4: C1-C2-C4-S5 51°; C6-C7-P8-C9 -72°; C11-C12-S13-O14 -55°; C12-S13-C16-C17 -128°; C17-C18-C19-N20 -180°; C2 on C4 equatorial; P8 on C7 equatorial; S13 on C12 equatorial, 0.59
5: C1-C2-C4-S5 69°; C6-C7-P8-C9 -71°; C11-C12-S13-O14 -178°; C12-S13-C16-C17 131°; C17-C18-C19-N20 180°; C2 on C4 equatorial; P8 on C7 equatorial; S13 on C12 equatorial, 1.13